Reaction thermochemistry, calculated (gas phase, 298.15 K, from a machine-learned potential, ±3 kJ/mol):

reaction: type | reaction enthalpy (kJ/mol)
C=CC(OCC=Cc1ccncc1Cl)C(C)=O + Cl = C=CC(OCC=Cc1ccncc1)C(C)=O + ClCl: reverse of the chlorination of the aromatic ring | 119
C=CC(OCC1CC=CCC1c1ccncc1)C(C)=O = C=CC(OCC=Cc1ccncc1)C(C)=O + C=CC=C: reverse of the Diels-Alder reaction with 1,3-butadiene | 159
C=CC(OCCC(O)c1ccncc1)C(C)=O = C=CC(OCC=Cc1ccncc1)C(C)=O + O: reverse of the addition of water to the C=C bond | 43
C=CC(OCC=Cc1ccncc1)C(C)(O)OC = C=CC(OCC=Cc1ccncc1)C(C)=O + CO: reverse of the addition of methanol to the carbonyl group | 41
CC(O)(C#N)c1cc2cccc(N)c2[nH]1 = CC(=O)c1cc2cccc(N)c2[nH]1 + C#N: reverse of the addition of hydrogen cyanide to the carbonyl group | 18
CC(=O)c1cc2cc([N+](=O)[O-])cc(N)c2[nH]1 + O = CC(=O)c1cc2cccc(N)c2[nH]1 + O[N+](=O)[O-]: reverse of the nitration of the aromatic ring with nitric acid | 134
CN=C(C)c1cc2cccc(N)c2[nH]1 + O = CC(=O)c1cc2cccc(N)c2[nH]1 + CN: reverse of the imine formation with methylamine | 5
CC(O)c1cc2cccc(N)c2[nH]1 = CC(=O)c1cc2cccc(N)c2[nH]1 + [H][H]: reverse of the hydrogenation of the C=O bond | 37
NC(=S)Nc1ccc(Cl)c(Cl)c1 + Cl = NC(=S)Nc1ccc(Cl)cc1 + ClCl: reverse of the chlorination of the aromatic ring | 112
NC(=S)Nc1ccc(Cl)cc1Cl + Cl = NC(=S)Nc1ccc(Cl)cc1 + ClCl: reverse of the chlorination of the aromatic ring | 117
NC(=S)Nc1ccc(Cl)cc1[N+](=O)[O-] + O = NC(=S)Nc1ccc(Cl)cc1 + O[N+](=O)[O-]: reverse of the nitration of the aromatic ring with nitric acid | 113
NC(=S)Nc1ccc(Cl)c([N+](=O)[O-])c1 + O = NC(=S)Nc1ccc(Cl)cc1 + O[N+](=O)[O-]: reverse of the nitration of the aromatic ring with nitric acid | 93
C#CC1CCC(C=NO)CC1 + O = C#CC1CCC(C=O)CC1 + NO: reverse of the oxime formation | 55
C#C + CC1CCC(C=O)CC1 = C#CC1CCC(C=O)CC1 + C: reverse of the exchange of groups with methane | -27
C#CC1(Cl)CCC(C=O)CC1 + Cl = C#CC1CCC(C=O)CC1 + ClCl: reverse of the chlorination of a saturated carbon | 123
C#CC1CCC(C(O)O)CC1 = C#CC1CCC(C=O)CC1 + O: reverse of the hydration of the carbonyl group | 31